# Proton affinities, calculated (gas phase, 298.15 K, ±0.02 eV)

## CCC(N)C(=O)OCC(C)(C)C

ion formed: atom | proton affinity (eV)
- CCC([NH3+])C(=O)OCC(C)(C)C: N | 9.667
- CCC(N)C(=[OH+])OCC(C)(C)C: O | 9.343

## C#Cc1nn[nH]n1

- C#Cc1n[nH]n[nH+]1: N | 8.686
- C#Cc1nn[nH][nH+]1: N | 8.026
- C#Cc1n[nH][nH+]n1: N | 7.970